Bond lengths and angles, calculated (gas phase, atoms numbered as in the SMILES, hydrogens last)

CS(=O)(=O)c1cccc2cc([N+](=O)[O-])[nH]c12

bond,length (Å)
C1-S2,1.766
S2=O3,1.430
S2=O4,1.438
S2-C5,1.755
C5:C6,1.383
C6:C7,1.405
C7:C8,1.382
C8:C9,1.402
C9:C10,1.428
C10:C11,1.365
C11-N12,1.432
N12=O13,1.221
N12-O14,1.227
C11:N15,1.366
N15:C16,1.364
C16:C5,1.401
C16:C9,1.417

angle,value (degrees)
C1-S2-O3,108.0
C1-S2-O4,107.3
C1-S2-C5,103.6
O3-S2-O4,120.7
O3-S2-C5,108.9
O4-S2-C5,107.0
S2-C5-C6,120.7
S2-C5-C16,120.8
C6-C5-C16,118.5
C5-C6-C7,120.8
C6-C7-C8,121.1
C7-C8-C9,119.2
C8-C9-C10,133.6
C8-C9-C16,119.4

CSc1cc2cccc(Br)c2[nH]1

bond,length (Å)
C1-S2,1.796
S2-C3,1.741
C3:C4,1.372
C4:C5,1.435
C5:C6,1.400
C6:C7,1.385
C7:C8,1.404
C8:C9,1.382
C9-Br10,1.887
C9:C11,1.388
C11:N12,1.370
N12:C3,1.379
C11:C5,1.411

angle,value (degrees)
C1-S2-C3,99.2
S2-C3-C4,132.0
S2-C3-N12,118.4
C4-C3-N12,109.6
C3-C4-C5,106.8
C4-C5-C6,134.3
C4-C5-C11,106.6
C6-C5-C11,119.0
C5-C6-C7,118.9
C6-C7-C8,121.6
C7-C8-C9,119.8
C8-C9-Br10,121.8
C8-C9-C11,119.1
Br10-C9-C11,119.1

CSc1cc2cccc(CN)c2[nH]1

bond,length (Å)
C1-S2,1.811
S2-C3,1.744
C3:C4,1.372
C4:C5,1.431
C5:C6,1.403
C6:C7,1.381
C7:C8,1.408
C8:C9,1.385
C9-C10,1.502
C10-N11,1.469
C9:C12,1.401
C12:N13,1.370
N13:C3,1.381
C12:C5,1.412

angle,value (degrees)
C1-S2-C3,100.0
S2-C3-C4,129.3
S2-C3-N13,121.3
C4-C3-N13,109.4
C3-C4-C5,107.1
C4-C5-C6,134.2
C4-C5-C12,106.7
C6-C5-C12,119.1
C5-C6-C7,118.6
C6-C7-C8,121.2
C7-C8-C9,122.0
C8-C9-C10,122.3
C8-C9-C12,116.3
C10-C9-C12,121.4

CSc1cc2cccc(Cc3ccccc3)c2[nH]1

bond,length (Å)
C1-S2,1.812
S2-C3,1.743
C3:C4,1.371
C4:C5,1.431
C5:C6,1.403
C6:C7,1.381
C7:C8,1.408
C8:C9,1.385
C9-C10,1.506
C10-C11,1.512
C11:C12,1.396
C12:C13,1.388
C13:C14,1.393
C14:C15,1.389
C15:C16,1.393
C9:C17,1.402
C17:N18,1.371
N18:C3,1.381
C17:C5,1.412
C16:C11,1.393

angle,value (degrees)
C1-S2-C3,100.0
S2-C3-C4,129.7
S2-C3-N18,121.0
C4-C3-N18,109.2
C3-C4-C5,107.0
C4-C5-C6,134.0
C4-C5-C17,106.9
C6-C5-C17,119.1
C5-C6-C7,118.6
C6-C7-C8,121.2
C7-C8-C9,122.1
C8-C9-C10,122.5
C8-C9-C17,116.1
C10-C9-C17,121.4